Calculated positions (Å) and forces (meV/Å, ±9), a distorted molecule. Atoms in the order of the SMILES, hydrogens last

CC(=O)C[C@H](CN)c1ccc(Cl)cc1

Energy above the relaxed shape: 1163 meV

C1: at (0.086, -3.824, 1.174); force (-1635, -3487, 1130)
C2: at (-0.169, -2.444, 1.495); force (-900, 2807, 1421)
O3: at (-0.675, -2.095, 2.566); force (515, -502, -1167)
C4: at (0.251, -1.399, 0.459); force (-280, -1271, -805)
C5: at (-0.248, -0.008, 0.725); force (-1717, -111, 1064)
C6: at (-1.848, 0.111, 0.549); force (2064, -1117, 751)
N7: at (-2.173, -0.211, -0.850); force (-476, -870, 1768)
C8: at (0.387, 1.037, -0.075); force (356, -2372, -2826)
C9: at (0.657, 2.239, 0.432); force (521, 3060, 2537)
C10: at (1.285, 3.254, -0.304); force (-774, 1707, 2454)
C11: at (1.543, 3.090, -1.605); force (1925, 662, -1837)
Cl12: at (2.400, 4.380, -2.519); force (-718, -842, 575)
C13: at (1.414, 1.853, -2.154); force (-1261, -3726, -2085)
C14: at (0.759, 0.775, -1.424); force (1498, 4205, 520)
H15: at (1.079, -3.965, 0.826); force (849, -171, -506)
H16: at (-0.063, -4.469, 2.138); force (259, 1158, -1798)
H17: at (-0.643, -4.223, 0.394); force (960, 638, 860)
H18: at (1.348, -1.457, 0.419); force (-121, 197, -36)
H19: at (-0.110, -1.779, -0.529); force (263, 319, 604)
H20: at (-0.036, 0.210, 1.776); force (-223, -19, 18)
H21: at (-2.089, 1.118, 0.958); force (-340, -619, -512)
H22: at (-2.216, -0.706, 1.212); force (-228, 878, -491)
H23: at (-1.994, 0.558, -1.408); force (1081, 1904, -1379)
H24: at (-3.165, -0.240, -0.929); force (-968, -583, 102)
H25: at (0.414, 2.444, 1.519); force (347, -229, -1398)
H26: at (1.534, 4.235, 0.140); force (-315, -778, -34)
H27: at (1.726, 1.601, -3.229); force (-421, 711, 1754)
H28: at (0.647, -0.144, -1.886); force (-260, -1549, -685)